Conformers, computed (gas phase, atoms numbered as in the SMILES, hydrogens last, from a machine-learned potential, ±0.1 kcal/mol)

**CO[C@@]1(C(C)(C)CSC)NCCCC[C@@H]1Cn1nnc(/C=N\O)n1**

{"conformer": "1", "shape": "C1-O2-C3-C4 -158°; O2-C3-C4-C5 -162°; C3-C4-C7-S8 -54°; C4-C7-S8-C9 -174°; C14-C15-C16-N17 65°; hydrogen bond O23-H···N19 1.84 Å", "energy_above_the_lowest_kcal_per_mol": 0.00}
{"conformer": "2", "shape": "C1-O2-C3-C4 74°; O2-C3-C4-C5 149°; C3-C4-C7-S8 59°; C4-C7-S8-C9 109°; C14-C15-C16-N17 52°; hydrogen bond O23-H···N24 1.87 Å", "energy_above_the_lowest_kcal_per_mol": 2.72}
{"conformer": "3", "shape": "C1-O2-C3-C4 -152°; O2-C3-C4-C5 81°; C3-C4-C7-S8 -175°; C4-C7-S8-C9 95°; C14-C15-C16-N17 159°; hydrogen bond O23-H···N24 1.85 Å", "energy_above_the_lowest_kcal_per_mol": 3.92}
{"conformer": "4", "shape": "C1-O2-C3-C4 -78°; O2-C3-C4-C5 88°; C3-C4-C7-S8 -168°; C4-C7-S8-C9 -170°; C14-C15-C16-N17 57°", "energy_above_the_lowest_kcal_per_mol": 4.19}
{"conformer": "5", "shape": "C1-O2-C3-C4 -77°; O2-C3-C4-C5 -152°; C3-C4-C7-S8 76°; C4-C7-S8-C9 160°; C14-C15-C16-N17 156°; hydrogen bond O23-H···N24 1.85 Å", "energy_above_the_lowest_kcal_per_mol": 4.19}

**CO[C@@]1(C(C)(C)CSC)NCCCC[C@H]1Cn1nnc(/C=N/O)n1**

{"conformer": "1", "shape": "C1-O2-C3-C4 -113°; O2-C3-C4-C5 174°; C3-C4-C7-S8 74°; C4-C7-S8-C9 -175°; C14-C15-C16-N17 -79°", "energy_above_the_lowest_kcal_per_mol": 0.00}
{"conformer": "2", "shape": "C1-O2-C3-C4 -109°; O2-C3-C4-C5 176°; C3-C4-C7-S8 69°; C4-C7-S8-C9 89°; C14-C15-C16-N17 69°", "energy_above_the_lowest_kcal_per_mol": 2.65}
{"conformer": "3", "shape": "C1-O2-C3-C4 -116°; O2-C3-C4-C5 -63°; C3-C4-C7-S8 -179°; C4-C7-S8-C9 100°; C14-C15-C16-N17 -84°", "energy_above_the_lowest_kcal_per_mol": 3.81}
{"conformer": "4", "shape": "C1-O2-C3-C4 -99°; O2-C3-C4-C5 -57°; C3-C4-C7-S8 177°; C4-C7-S8-C9 -93°; C14-C15-C16-N17 -154°", "energy_above_the_lowest_kcal_per_mol": 4.16}
{"conformer": "5", "shape": "C1-O2-C3-C4 -71°; O2-C3-C4-C5 86°; C3-C4-C7-S8 -74°; C4-C7-S8-C9 110°; C14-C15-C16-N17 -50°", "energy_above_the_lowest_kcal_per_mol": 5.60}

**CO[C@@]1(C(C)(C)CSC)NCCCC[C@H]1Cn1nnc(/C=N\O)n1**

{"conformer": "1", "shape": "C1-O2-C3-C4 -81°; O2-C3-C4-C5 179°; C3-C4-C7-S8 177°; C4-C7-S8-C9 -93°; C14-C15-C16-N17 -70°; hydrogen bond O23-H···N19 1.84 Å", "energy_above_the_lowest_kcal_per_mol": 0.00}
{"conformer": "2", "shape": "C1-O2-C3-C4 -68°; O2-C3-C4-C5 89°; C3-C4-C7-S8 -63°; C4-C7-S8-C9 155°; C14-C15-C16-N17 -72°", "energy_above_the_lowest_kcal_per_mol": 1.14}
{"conformer": "3", "shape": "C1-O2-C3-C4 -77°; O2-C3-C4-C5 -178°; C3-C4-C7-S8 66°; C4-C7-S8-C9 161°; C14-C15-C16-N17 -74°", "energy_above_the_lowest_kcal_per_mol": 1.28}
{"conformer": "4", "shape": "C1-O2-C3-C4 -79°; O2-C3-C4-C5 179°; C3-C4-C7-S8 -87°; C4-C7-S8-C9 173°; C14-C15-C16-N17 -70°; hydrogen bond O23-H···N24 1.85 Å", "energy_above_the_lowest_kcal_per_mol": 3.21}
{"conformer": "5", "shape": "C1-O2-C3-C4 -137°; O2-C3-C4-C5 -162°; C3-C4-C7-S8 -175°; C4-C7-S8-C9 97°; C14-C15-C16-N17 -152°; hydrogen bond O23-H···N24 1.85 Å", "energy_above_the_lowest_kcal_per_mol": 5.10}